Reaction enthalpies from bond strengths, computed (gas phase, 298.15 K, bond dissociation enthalpies in kJ/mol, from a machine-learned potential, ±1.9 kJ/mol):

[C-]#[N+]CC1CO1 + chloromethane (CCl) → [C-]#[N+]CC + chlorooxirane (ClC1CO1)
Broken: C-C in [C-]#[N+]CC1CO1 374.2, C-Cl in chloromethane (CCl) 349.7
Formed: C-C in [C-]#[N+]CC 357.2, C-Cl in chlorooxirane (ClC1CO1) 373.3
ΔH = 723.9 - 730.5 = -6.6 kJ/mol

CSC#[N+][O-] + hydrogen sulfide (S) → methanethiol (CS) + [O-][N+]#CS
Broken: C-S in CSC#[N+][O-] 247.8, S-H in hydrogen sulfide (S) 380.5
Formed: C-S in methanethiol (CS) 311.1, S-H in [O-][N+]#CS 296.5
ΔH = 628.3 - 607.6 = 20.7 kJ/mol

CC(CC=O)S(C)=O + methane (C) → CCC(C)S(C)=O + formaldehyde (C=O)
Broken: C-C in CC(CC=O)S(C)=O 346.1, C-H in methane (C) 438.0
Formed: C-C in CCC(C)S(C)=O 368.2, C-H in formaldehyde (C=O) 368.5
ΔH = 784.1 - 736.7 = 47.4 kJ/mol